Bond dissociation enthalpies (calculated, isolated molecules, 298.15 K, some bonds left out, from a machine-learned potential, ±2 kJ/mol):

**CNc1cn[nH]c1**

bond	radicals formed	bond dissociation enthalpy (kJ/mol)
C-H	CNc1[c]n[nH]c1 + hydrogen atom, [H]	492
C-H	CNc1[c][nH]nc1 + hydrogen atom, [H]	475
C-N	C[NH] + [c]1cn[nH]c1	432
C-H	[CH2]Nc1cn[nH]c1 + hydrogen atom, [H]	385
N-H	CNC1=C[N]N=C1 + hydrogen atom, [H]	381
N-H	C[N]c1cn[nH]c1 + hydrogen atom, [H]	356
C-N	methyl radical, [CH3] + [NH]c1cn[nH]c1	289

**CC(=O)OCN=CCBr**

bond	radicals formed	bond dissociation enthalpy (kJ/mol)
C-H	CC(=O)OCN=[C]CBr + hydrogen atom, [H]	420
C-H	[CH2]C(=O)OCN=CCBr + hydrogen atom, [H]	412
C-O	acetyl radical, C[C]=O + [O]CN=CCBr	409
C-C	methyl radical, [CH3] + O=[C]OCN=CCBr	395
C-C	[CH]=NCOC(C)=O + [CH2]Br	379
C-H	CC(=O)OCN=C[CH]Br + hydrogen atom, [H]	373
C-H	CC(=O)O[CH]N=CCBr + hydrogen atom, [H]	346
C-N	[CH2]OC(C)=O + [N]=CCBr	325
C-O	CC([O])=O + [CH2]N=CCBr	323
C-Br	[CH2]C=NCOC(C)=O + bromine atom, [Br]	248

**CC(C)(C)CSCC(N)=O**

bond	radicals formed	bond dissociation enthalpy (kJ/mol)
N-H	CC(C)(C)CSCC([NH])=O + hydrogen atom, [H]	473
C-H	[CH2]C(C)(C)CSCC(N)=O + hydrogen atom, [H]	428
C-N	CC(C)(C)CSC[C]=O + amino radical, [NH2]	420
C-H	CC(C)(C)[CH]SCC(N)=O + hydrogen atom, [H]	394
C-H	CC(C)(C)CS[CH]C(N)=O + hydrogen atom, [H]	370
C-C	methyl radical, [CH3] + C[C](C)CSCC(N)=O	356
C-C	[CH2]SCC(C)(C)C + N[C]=O	338
C-C	tert-butyl radical, C[C](C)C + [CH2]SCC(N)=O	337
C-S	[CH2]C(C)(C)C + NC(=O)C[S]	315
C-S	CC(C)(C)C[S] + [CH2]C(N)=O	296

**C=CCCC(C)N(C)C**

bond	radicals formed	bond dissociation enthalpy (kJ/mol)
C-H	[CH]=CCCC(C)N(C)C + hydrogen atom, [H]	466
C-H	C=[C]CCC(C)N(C)C + hydrogen atom, [H]	449
C-H	[CH2]C(CCC=C)N(C)C + hydrogen atom, [H]	426
C-C	vinyl radical, [CH]=C + [CH2]CC(C)N(C)C	421
C-H	C=CC[CH]C(C)N(C)C + hydrogen atom, [H]	414
C-H	C=CCC[C](C)N(C)C + hydrogen atom, [H]	384
C-H	[CH2]N(C)C(C)CCC=C + hydrogen atom, [H]	380
C-H	C=C[CH]CC(C)N(C)C + hydrogen atom, [H]	357
C-C	C=CCC[CH]N(C)C + methyl radical, [CH3]	339
C-C	[CH2]CC=C + C[CH]N(C)C	339
C-N	C=CCC[CH]C + C[N]C	324
C-N	C=CCCC(C)[N]C + methyl radical, [CH3]	320
C-C	allyl radical, [CH2]C=C + [CH2]C(C)N(C)C	313

**COC1C=N1**

bond	radicals formed	bond dissociation enthalpy (kJ/mol)
C-H	CO[C]1C=N1 + hydrogen atom, [H]	434
C-H	[CH2]OC1C=N1 + hydrogen atom, [H]	408
C-H	COC1[C]=N1 + hydrogen atom, [H]	405
C-O	methoxy radical, C[O] + [CH]1C=N1	394

**NC(=O)CC(=O)NCS**

bond	radicals formed	bond dissociation enthalpy (kJ/mol)
N-H	[NH]C(=O)CC(=O)NCS + hydrogen atom, [H]	478
N-H	NC(=O)CC(=O)[N]CS + hydrogen atom, [H]	458
C-N	amino radical, [NH2] + O=[C]CC(=O)NCS	425
C-N	NC(=O)C[C]=O + [NH]CS	416
C-H	NC(=O)[CH]C(=O)NCS + hydrogen atom, [H]	389
C-N	[NH]C(=O)CC(N)=O + [CH2]S	388
C-H	NC(=O)CC(=O)N[CH]S + hydrogen atom, [H]	385
S-H	NC(=O)CC(=O)NC[S] + hydrogen atom, [H]	370
C-C	[CH2]C(N)=O + O=[C]NCS	367
C-C	N[C]=O + [CH2]C(=O)NCS	358
C-S	[CH2]NC(=O)CC(N)=O + sulfanyl radical, [SH]	287

**C=CC(F)OC(=O)CC#CC**

bond	radicals formed	bond dissociation enthalpy (kJ/mol)
C-C	[C]#CCC(=O)OC(F)C=C + methyl radical, [CH3]	529
C-C	[CH2]C(=O)OC(F)C=C + [C]#CC	495
C-H	[CH]=CC(F)OC(=O)CC#CC + hydrogen atom, [H]	468
C-H	C=[C]C(F)OC(=O)CC#CC + hydrogen atom, [H]	467
C-C	vinyl radical, [CH]=C + CC#CCC(=O)O[CH]F	436
C-F	C=C[CH]OC(=O)CC#CC + fluorine atom, [F]	424
C-O	C=CC([O])F + CC#CC[C]=O	401
C-H	[CH2]C#CCC(=O)OC(F)C=C + hydrogen atom, [H]	383
C-H	C=C[C](F)OC(=O)CC#CC + hydrogen atom, [H]	377
C-H	C=CC(F)OC(=O)[CH]C#CC + hydrogen atom, [H]	353
C-C	C=CC(F)O[C]=O + [CH2]C#CC	335
C-O	C=C[CH]F + CC#CCC([O])=O	329

**CSCCC(C)C(=O)O**

bond	radicals formed	bond dissociation enthalpy (kJ/mol)
O-H	CSCCC(C)C([O])=O + hydrogen atom, [H]	460
C-O	CSCCC(C)[C]=O + hydroxyl radical, [OH]	459
C-H	[CH2]C(CCSC)C(=O)O + hydrogen atom, [H]	428
C-H	CSC[CH]C(C)C(=O)O + hydrogen atom, [H]	416
C-H	[CH2]SCCC(C)C(=O)O + hydrogen atom, [H]	396
C-H	CS[CH]CC(C)C(=O)O + hydrogen atom, [H]	389
C-C	C[CH]CCSC + O=[C]O	386
C-H	CSCC[C](C)C(=O)O + hydrogen atom, [H]	379
C-C	[CH2]SC + [CH2]C(C)C(=O)O	347
C-C	CSCC[CH]C(=O)O + methyl radical, [CH3]	347
C-C	[CH2]CSC + C[CH]C(=O)O	342
C-S	C[S] + [CH2]CC(C)C(=O)O	309
C-S	methyl radical, [CH3] + CC(CC[S])C(=O)O	308